Conformers (calculated, isolated molecules, atoms numbered as in the SMILES, hydrogens last, machine-learned potential, ±0.4 kJ/mol)

**Nc1ccnc2c1C[C@@](Cl)(C(=O)[C@H]1COCO1)CC2**

conformer,shape,relative energy (kJ/mol)
1,H20-N1-C2-C3 155°; C8-C9-C11-O12 15°; C9-C11-C13-C14 105°,0.0
2,H20-N1-C2-C3 19°; C8-C9-C11-O12 4°; C9-C11-C13-C14 146°,0.8
3,H20-N1-C2-C3 -18°; C8-C9-C11-O12 138°; C9-C11-C13-C14 95°,2.9
4,H20-N1-C2-C3 -21°; C8-C9-C11-O12 27°; C9-C11-C13-C14 99°,5.4

**CC(=O)N[C@@H]1CCCC[C@@H]1C#N**

conformer,shape,relative energy (kJ/mol)
1,C1-C2-N4-C5 -173°; C2-N4-C5-C6 -78°; N4 on C5 axial; C11 on C10 equatorial,0.0
2,C1-C2-N4-C5 -170°; C2-N4-C5-C6 -79°; N4 on C5 axial; C11 on C10 equatorial,0.0
3,C1-C2-N4-C5 0°; C2-N4-C5-C6 -133°; N4 on C5 axial; C11 on C10 equatorial,10.8
4,C1-C2-N4-C5 -174°; C2-N4-C5-C6 -163°,11.9
5,C1-C2-N4-C5 170°; C2-N4-C5-C6 62°; N4 on C5 axial; C11 on C10 equatorial,17.1

**COc1ccc(-c2ccc(C)cc2)s1**

conformer,shape,relative energy (kJ/mol)
1,C1-O2-C3-C4 1°; C5-C6-C7-C8 26°,0.0
2,C1-O2-C3-C4 171°; C5-C6-C7-C8 -26°,3.4

**CS[C@@H]1SC[C@@H](S(N)(=O)=O)[C@@H]1O[C@H]1CCCC[C@@H]1CCO**

conformer,shape,relative energy (kJ/mol)
1,C1-S2-C3-S4 -170°; C5-C6-S7-N8 57°; C6-S7-N8-H29 117°; C6-C11-O12-C13 128°; C11-O12-C13-C14 68°; O12 on C13 equatorial; C19 on C18 equatorial,0.0
2,C1-S2-C3-S4 -80°; C5-C6-S7-N8 -54°; C6-S7-N8-H29 -108°; C6-C11-O12-C13 91°; C11-O12-C13-C14 91°; O12 on C13 equatorial; C19 on C18 equatorial,1.9
3,C1-S2-C3-S4 -57°; C5-C6-S7-N8 -166°; C6-S7-N8-H29 -49°; C6-C11-O12-C13 171°; C11-O12-C13-C14 164°; hydrogen bond N8-H···O12 2.18 Å,8.0
4,C1-S2-C3-S4 -59°; C5-C6-S7-N8 -49°; C6-S7-N8-H29 -119°; C6-C11-O12-C13 164°; C11-O12-C13-C14 102°; O12 on C13 equatorial; C19 on C18 equatorial,8.0
5,C1-S2-C3-S4 -71°; C5-C6-S7-N8 -167°; C6-S7-N8-H29 120°; C6-C11-O12-C13 153°; C11-O12-C13-C14 137°; O12 on C13 equatorial; C19 on C18 equatorial,13.3

**CS[C@@H]1SC[C@@H](S(N)(=O)=O)[C@H]1O[C@@H]1CCCC[C@@H]1CCO**

conformer,shape,relative energy (kJ/mol)
1,C1-S2-C3-S4 62°; C5-C6-S7-N8 38°; C6-S7-N8-H29 53°; C6-C11-O12-C13 -133°; C11-O12-C13-C14 -71°; O12 on C13 equatorial; C19 on C18 axial; hydrogen bond N8-H···O21 1.99 Å; hydrogen bond O21-H···O12 1.89 Å,0.0
2,C1-S2-C3-S4 -166°; C5-C6-S7-N8 178°; C6-S7-N8-H29 -126°; C6-C11-O12-C13 -133°; C11-O12-C13-C14 -79°; O12 on C13 equatorial; C19 on C18 axial; hydrogen bond O21-H···O10 2.04 Å,18.1
3,C1-S2-C3-S4 -168°; C5-C6-S7-N8 57°; C6-S7-N8-H29 -80°; C6-C11-O12-C13 163°; C11-O12-C13-C14 -175°; O12 on C13 equatorial; C19 on C18 axial; hydrogen bond N8-H···O12 2.12 Å,19.4
4,C1-S2-C3-S4 -56°; C5-C6-S7-N8 44°; C6-S7-N8-H29 -146°; C6-C11-O12-C13 -140°; C11-O12-C13-C14 -69°; O12 on C13 equatorial; C19 on C18 axial,23.1
5,C1-S2-C3-S4 58°; C5-C6-S7-N8 86°; C6-S7-N8-H29 -127°; C6-C11-O12-C13 -83°; C11-O12-C13-C14 -78°; O12 on C13 equatorial; C19 on C18 axial,29.7